Relaxed molecules, calculated positions (Å). Atoms in no particular order

23
C6H13NO3
H 1.452 -0.761 0.455
C -0.244 -0.894 -0.792
C -1.716 0.694 0.533
H 0.717 -1.561 3.352
H -2.539 -0.015 0.490
C 1.068 -2.176 2.525
O -0.990 -2.518 1.358
H 2.090 -1.893 2.281
H -2.111 1.707 0.559
O 1.022 1.439 -1.720
H 0.349 -0.963 -1.701
O 0.219 1.473 -0.508
C 0.856 2.713 -2.306
H 1.195 3.497 -1.630
H -1.368 0.740 -1.596
C -0.823 0.509 -0.675
H -1.159 0.511 1.450
N 0.581 -1.246 0.340
H 1.041 -3.214 2.846
C 0.118 -2.009 1.365
H -0.185 2.887 -2.583
H -1.055 -1.618 -0.841
H 1.478 2.697 -3.198

Bonds of each atom but hydrogen, with their lengths:
C2: H11 1.088, C16 1.522, N18 1.444, H22 1.088
C3: H5 1.087, H9 1.088, C16 1.514, H17 1.088
C6: H4 1.089, H8 1.088, H19 1.087, C20 1.509
O7: C20 1.219
O10: O12 1.454, C13 1.412
O12: O10 1.454, C16 1.429
C13: O10 1.412, H14 1.089, H21 1.091, H23 1.088
C16: C2 1.522, C3 1.514, O12 1.429, H15 1.095
N18: H1 1.004, C2 1.444, C20 1.359
C20: C6 1.509, O7 1.219, N18 1.359

Double bond: O7=C20

SMILES: COO[C@H](C)CNC(C)=O

Atoms in the order of the SMILES: C13, O10, O12, C16, C3, C2, N18, C20, C6, O7

13
C3H7NOS
N 0.164 -0.488 -0.536
C -0.415 -1.698 -0.019
H 0.895 1.787 -1.412
H 0.124 -1.983 0.877
H -0.327 -2.485 -0.761
H 0.220 2.633 -0.004
H 1.880 2.059 0.035
C 0.879 1.831 -0.326
C 0.421 0.549 0.316
S -2.186 -1.582 0.386
O 0.304 0.426 1.522
H 0.044 -0.281 -1.510
H -2.003 -0.767 1.432

Bonds of each atom but hydrogen, with their lengths:
N1: C2 1.438, C9 1.366, H12 1.003
C2: N1 1.438, H4 1.084, H5 1.085, S10 1.820
C8: H3 1.087, H6 1.087, H7 1.088, C9 1.505
C9: N1 1.366, C8 1.505, O11 1.218
S10: C2 1.820, H13 1.339
O11: C9 1.218

Double bond: C9=O11

SMILES: CC(=O)NCS

Atoms in the order of the SMILES: C8, C9, O11, N1, C2, S10